## Deprotonation enthalpies (calculated, gas phase, 298.15 K, ±0.4 kcal/mol)

### O=C(O)C(=O)CF

{"ion_formed": "O=C([O-])C(=O)CF", "atom": "O", "deprotonation_enthalpy_kcal_per_mol": 328.6}
{"ion_formed": "O=C(O)C(=O)[CH-]F", "atom": "C", "deprotonation_enthalpy_kcal_per_mol": 334.4}

### CSC=NN

{"ion_formed": "CSC=N[NH-]", "atom": "N", "deprotonation_enthalpy_kcal_per_mol": 366.7}

### N#CCC=[O+][O-]

{"ion_formed": "N#C[CH-]C=[O+][O-]", "atom": "C", "deprotonation_enthalpy_kcal_per_mol": 313.9}